# Enthalpies of isomers (computed, gas phase, 298.15 K)

## C8H18N4O5S (±0.3 kcal/mol)

isomer	enthalpy above the lowest of these (kcal/mol)
CS[C@@]1(O)[C@H](CCO)N[C@@](NO)([N+](=O)[O-])C[C@@H]1N	0.3
CS[C@@]1(O)[C@@H](N)C[C@](NO)([N+](=O)[O-])N[C@@H]1CCO	1.8
CS[C@@]1(O)[C@H](N)C[C@](NO)([N+](=O)[O-])N[C@H]1CCO	0.0
CS[C@@]1(O)[C@H](N)C[C@@](NO)([N+](=O)[O-])N[C@H]1CCO	0.4

## C11H19N (±0.2 kcal/mol)

isomer	enthalpy above the lowest of these (kcal/mol)
CC(C)(C)/C=C/C=C\C=C/CN	3.0
CC(C)(C)/C=C/C=C\C=C\CN	1.4
CC(C)(C)/C=C/C=C/C=C\CN	1.5
CC(C)(C)/C=C/C=C/C=C/CN	0.0

## C16H20O (±0.7 kcal/mol)

isomer	enthalpy above the lowest of these (kcal/mol)
C=C(CO/C=C/C1CCC1)Cc1ccccc1	34.2
O=C[C@@H]1CC[C@@H](C2CC2)C[C@H]1c1ccccc1	0.0
C1=C[C@@H](C2CCC2)[C@H](Oc2ccccc2)CC1	13.6

## C12H16ClN3O (±0.3 kcal/mol)

isomer	enthalpy above the lowest of these (kcal/mol)
C[C@@H]1CCCc2cc(Cl)c(/C=N\O)c(NN)c21	1.9
C[C@@H]1CCCc2cc(Cl)c(/C=N/O)c(NN)c21	0.0